Reaction enthalpies from bond strengths, calculated (gas phase, 298.15 K, bond dissociation enthalpies in kJ/mol, from a machine-learned potential, ±2 kJ/mol):

N#CCCCCCCO + O -> OCCCCCO + CC#N
Broken: C-C in N#CCCCCCCO 352.6, O-H in O 496.4
Formed: C-O in OCCCCCO 396.4, C-H in CC#N 403.1
ΔH = 849.0 - 799.5 = 49.5 kJ/mol

N#CCCCCS + OO -> N#CO + OCCCCS
Broken: C-C in N#CCCCCS 507.8, O-O in OO 209.5
Formed: C-O in N#CO 491.9, C-O in OCCCCS 393.5
ΔH = 717.3 - 885.4 = -168.1 kJ/mol

N#CCCCP(=O)(O)O + BrBr -> O=P(O)(O)CBr + N#CCCBr
Broken: C-C in N#CCCCP(=O)(O)O 381.6, Br-Br in BrBr 192.5
Formed: C-Br in O=P(O)(O)CBr 280.8, C-Br in N#CCCBr 293.6
ΔH = 574.1 - 574.4 = -0.3 kJ/mol